# Isomers of C13H19NO, calculated (gas phase, 298.15 K, ±0.2 kcal/mol)

| isomer | ΔH relative to the lowest isomer listed (kcal/mol) |
| --- | --- |
| Cc1ccc(/C=N/O)cc1CC(C)(C)C | 0.0 |
| Cc1ccc(/C=N\O)cc1CC(C)(C)C | 2.0 |